# Effects of one substituent (calculated, gas phase, 298.15 K, machine-learned potential, ±2 kJ/mol)

## Bond dissociation enthalpy

substituent	molecule	product	bond dissociation enthalpy (kJ/mol)
bromo	CC(C)CCCCCBr	[CH2]CCC(C)C + [CH2]CBr	364.9
methylthio	CSCCCCCC(C)C	[CH2]CSC + [CH2]CCC(C)C	368.0
mercapto	CC(C)CCCCCS	[CH2]CCC(C)C + [CH2]CS	368.2
isopropyl	CC(C)CCCCCC(C)C	[CH2]CC(C)C + [CH2]CCC(C)C	368.5
hydroxymethyl	CC(C)CCCCCCO	[CH2]CCC(C)C + [CH2]CCO	369.1
methyl	CCCCCCC(C)C	[CH2]CC + [CH2]CCC(C)C	369.2
tert-butyl	CC(C)CCCCCC(C)(C)C	[CH2]CCC(C)C + [CH2]CC(C)(C)C	369.2
H	CCCCCC(C)C	[CH2]C + [CH2]CCC(C)C	370.0
aminomethyl	CC(C)CCCCCCN	[CH2]CCC(C)C + [CH2]CCN	370.2
methylsulfonyl	CC(C)CCCCCS(C)(=O)=O	[CH2]CCC(C)C + [CH2]CS(C)(=O)=O	370.4
dimethylamino	CC(C)CCCCCN(C)C	[CH2]CCC(C)C + [CH2]CN(C)C	370.6
formyl	CC(C)CCCCCC=O	[CH2]CCC(C)C + [CH2]CC=O	371.3
ethyl	CCCCCCCC(C)C	[CH2]CCC + [CH2]CCC(C)C	371.3
cyclopropyl	CC(C)CCCCCC1CC1	[CH2]CCC(C)C + [CH2]CC1CC1	371.9
acetyl	CC(=O)CCCCCC(C)C	[CH2]CC(C)=O + [CH2]CCC(C)C	371.9
hydroxy	CC(C)CCCCCO	[CH2]CCC(C)C + [CH2]CO	372.1
methoxycarbonyl	COC(=O)CCCCCC(C)C	[CH2]CC(=O)OC + [CH2]CCC(C)C	372.4
chloro	CC(C)CCCCCCl	[CH2]CCC(C)C + [CH2]CCl	372.5
amino	CC(C)CCCCCN	[CH2]CCC(C)C + [CH2]CN	372.5
vinyl	C=CCCCCCC(C)C	[CH2]CC=C + [CH2]CCC(C)C	373.0
benzyl	CC(C)CCCCCCc1ccccc1	[CH2]CCC(C)C + [CH2]CCc1ccccc1	373.6
carboxy	CC(C)CCCCCC(=O)O	[CH2]CCC(C)C + [CH2]CC(=O)O	373.8
carbamoyl	CC(C)CCCCCC(N)=O	[CH2]CCC(C)C + [CH2]CC(N)=O	373.8
methoxy	COCCCCCC(C)C	[CH2]COC + [CH2]CCC(C)C	374.3
phenyl	CC(C)CCCCCc1ccccc1	[CH2]CCC(C)C + [CH2]Cc1ccccc1	374.5
acetamido	CC(=O)NCCCCCC(C)C	[CH2]CNC(C)=O + [CH2]CCC(C)C	374.7
trifluoromethyl	CC(C)CCCCCC(F)(F)F	[CH2]CCC(C)C + [CH2]CC(F)(F)F	375.8
ethynyl	C#CCCCCCC(C)C	C#CC[CH2] + [CH2]CCC(C)C	376.7
fluoro	CC(C)CCCCCF	[CH2]CCC(C)C + [CH2]CF	377.0
acetoxy	CC(=O)OCCCCCC(C)C	[CH2]COC(C)=O + [CH2]CCC(C)C	377.5
cyano	CC(C)CCCCCC#N	[CH2]CCC(C)C + [CH2]CC#N	379.8
nitro	CC(C)CCCCC[N+](=O)[O-]	[CH2]CCC(C)C + [CH2]C[N+](=O)[O-]	380.7

## Imine formation with methylamine with CN

substituent	molecule	product	reaction enthalpy (kJ/mol)
carboxy	CC(C)(C)CC(=O)C(=O)O	CN=C(CC(C)(C)C)C(=O)O + O	-25.5
H	CC(C)(C)CC=O	CN=CCC(C)(C)C + O	-21.4
carboxymethyl	CC(C)(C)CC(=O)CC(=O)O	CN=C(CC(=O)O)CC(C)(C)C + O	-11.2
vinyl	C=CC(=O)CC(C)(C)C	C=CC(CC(C)(C)C)=NC + O	-2.4
fluoromethyl	CC(C)(C)CC(=O)CF	CN=C(CF)CC(C)(C)C + O	-1.3
phenyl	CC(C)(C)CC(=O)c1ccccc1	CN=C(CC(C)(C)C)c1ccccc1 + O	2.8
aminomethyl	CC(C)(C)CC(=O)CN	CN=C(CN)CC(C)(C)C + O	14.2